## Conformers (computed, gas phase, atoms numbered as in the SMILES, hydrogens last, machine-learned potential, ±0.1 kcal/mol)

### COCO[SiH2]NC(C)=O

| conformer | shape | relative energy (kcal/mol) |
| --- | --- | --- |
| 1 | C1-O2-C3-O4 -69°; O2-C3-O4-Si5 -80°; C3-O4-Si5-N6 52°; O4-Si5-N6-C7 179°; Si5-N6-C7-C8 177° | 0.00 |
| 2 | C1-O2-C3-O4 69°; O2-C3-O4-Si5 80°; C3-O4-Si5-N6 -53°; O4-Si5-N6-C7 -179°; Si5-N6-C7-C8 180° | 0.04 |
| 3 | C1-O2-C3-O4 -69°; O2-C3-O4-Si5 136°; C3-O4-Si5-N6 87°; O4-Si5-N6-C7 -64°; Si5-N6-C7-C8 -179° | 0.51 |
| 4 | C1-O2-C3-O4 -69°; O2-C3-O4-Si5 -58°; C3-O4-Si5-N6 83°; O4-Si5-N6-C7 -90°; Si5-N6-C7-C8 -11° | 0.71 |
| 5 | C1-O2-C3-O4 72°; O2-C3-O4-Si5 52°; C3-O4-Si5-N6 -79°; O4-Si5-N6-C7 -68°; Si5-N6-C7-C8 -10° | 0.86 |

### C[C@H]1[C@H]2[C@@H]1[C@H](CO)C[C@H]2C#Cc1ccccc1

| conformer | shape | relative energy (kcal/mol) |
| --- | --- | --- |
| 1 | C4-C5-C6-O7 -60°; C5-C6-O7-H27 58° | 0.00 |
| 2 | C4-C5-C6-O7 -178°; C5-C6-O7-H27 -65° | 0.25 |
| 3 | C4-C5-C6-O7 179°; C5-C6-O7-H27 178° | 0.35 |
| 4 | C4-C5-C6-O7 62°; C5-C6-O7-H27 64° | 0.43 |
| 5 | C4-C5-C6-O7 63°; C5-C6-O7-H27 180° | 0.46 |

### O=C(C1CCOCC1)[C@H]1CCCS[C@@H]1O

| conformer | shape | relative energy (kcal/mol) |
| --- | --- | --- |
| 1 | O1-C2-C3-C4 15°; O1-C2-C9-C10 -67°; S13-C14-O15-H33 67°; C2 on C3 equatorial; C2 on C9 equatorial; O15 on C14 equatorial | 0.00 |
| 2 | O1-C2-C3-C4 -119°; O1-C2-C9-C10 -63°; S13-C14-O15-H33 66°; C2 on C3 equatorial; C2 on C9 equatorial; O15 on C14 equatorial | 0.75 |
| 3 | O1-C2-C3-C4 -6°; O1-C2-C9-C10 -121°; S13-C14-O15-H33 170°; C2 on C3 equatorial; C2 on C9 equatorial; O15 on C14 equatorial; hydrogen bond O15-H···O1 2.05 Å | 1.13 |
| 4 | O1-C2-C3-C4 50°; O1-C2-C9-C10 -59°; S13-C14-O15-H33 65°; C2 on C3 equatorial; C2 on C9 equatorial; O15 on C14 equatorial | 1.19 |
| 5 | O1-C2-C3-C4 -161°; O1-C2-C9-C10 -105°; S13-C14-O15-H33 166°; C2 on C3 equatorial; C2 on C9 equatorial; O15 on C14 equatorial; hydrogen bond O15-H···O1 2.19 Å | 2.37 |

### OB(O)Sc1nnnc(C(F)F)c1S

| conformer | shape | relative energy (kcal/mol) |
| --- | --- | --- |
| 1 | H15-O1-B2-O3 -1°; O1-B2-O3-H16 179°; O1-B2-S4-C5 177°; B2-S4-C5-N6 5°; N8-C9-C10-F11 0°; hydrogen bond O3-H···N6 1.78 Å | 0.00 |
| 2 | H15-O1-B2-O3 179°; O1-B2-O3-H16 179°; O1-B2-S4-C5 -2°; B2-S4-C5-N6 4°; N8-C9-C10-F11 -114°; hydrogen bond O1-H···N6 1.80 Å | 0.38 |
| 3 | H15-O1-B2-O3 -179°; O1-B2-O3-H16 -179°; O1-B2-S4-C5 4°; B2-S4-C5-N6 -6°; N8-C9-C10-F11 -117°; hydrogen bond O1-H···N6 1.80 Å | 2.66 |
| 4 | H15-O1-B2-O3 180°; O1-B2-O3-H16 180°; O1-B2-S4-C5 -1°; B2-S4-C5-N6 2°; N8-C9-C10-F11 -4°; hydrogen bond O1-H···N6 1.81 Å | 3.13 |
| 5 | H15-O1-B2-O3 -3°; O1-B2-O3-H16 176°; O1-B2-S4-C5 -10°; B2-S4-C5-N6 -77°; N8-C9-C10-F11 117° | 6.37 |